**Reaction energies (calculated, gas phase, 298.15 K, ±3 kJ/mol)**

reaction: reaction enthalpy (kJ/mol)
C=C(C)[SiH2]OCc1ccccc1 + Cl -> CC(C)(Cl)[SiH2]OCc1ccccc1: -66.5